**Tautomers, calculated (isolated molecules, 298.15 K, ±0.02 eV)**

tautomer A: tautomer B, ΔH (A to B) (eV), ΔG (A to B) (eV), B at equilibrium (%)
CC(=O)OC1=CC=CC(=S)C1: CC(=O)Oc1cccc(S)c1, -1.009, -1.018, >99
C=C(O)OC1=CC=CC(=S)C1: CC(=O)Oc1cccc(S)c1, -2.075, -2.109, >99
C=C(O)Oc1cccc(S)c1: CC(=O)Oc1cccc(S)c1, -1.054, -1.079, >99